Conformers (calculated, isolated molecules, atoms numbered as in the SMILES, hydrogens last, ±0.4 kJ/mol)

C[Si](C)(C)[C@@H]1C[C@H](C#N)C[C@@H](OC(F)(F)F)C1:

conformer,shape,relative energy (kJ/mol)
1,C1-Si2-C5-C6 -57°; C10-C11-O12-C13 -105°; C11-O12-C13-F14 177°; Si2 on C5 equatorial; C8 on C7 equatorial; O12 on C11 axial,0.00
2,C1-Si2-C5-C6 -56°; C10-C11-O12-C13 -173°; C11-O12-C13-F14 42°; Si2 on C5 equatorial; C8 on C7 equatorial; O12 on C11 axial,1.41
3,C1-Si2-C5-C6 63°; C10-C11-O12-C13 -69°; C11-O12-C13-F14 78°; Si2 on C5 equatorial; C8 on C7 equatorial; O12 on C11 axial,2.96

C[Si](C)(C)[C@@H]1C[C@H](C#N)C[C@H](OC(F)(F)F)C1:

conformer,shape,relative energy (kJ/mol)
1,C1-Si2-C5-C6 -58°; C10-C11-O12-C13 133°; C11-O12-C13-F14 178°; Si2 on C5 equatorial; C8 on C7 equatorial; O12 on C11 equatorial,0.00
2,C1-Si2-C5-C6 62°; C10-C11-O12-C13 108°; C11-O12-C13-F14 -178°; Si2 on C5 equatorial; C8 on C7 equatorial; O12 on C11 equatorial,0.08
3,C1-Si2-C5-C6 68°; C10-C11-O12-C13 170°; C11-O12-C13-F14 -43°; Si2 on C5 equatorial; C8 on C7 equatorial; O12 on C11 equatorial,3.25
4,C1-Si2-C5-C6 -177°; C10-C11-O12-C13 -87°; C11-O12-C13-F14 167°; Si2 on C5 equatorial; C8 on C7 equatorial; O12 on C11 equatorial,11.71